## Tautomers, computed (gas phase, 298.15 K, from a machine-learned potential, ±0.02 eV)

tautomer A: tautomer B | ΔH (A to B) (eV) | ΔG (A to B) (eV) | B at equilibrium (%)
CC(C)OC(=O)Cc1ccncc1: CC(C)OC(O)=Cc1ccncc1 | 0.915 | 0.921 | <1
CC(C)OC(=O)Cc1ccncc1: CC(C)OC(=O)C=C1C=CNC=C1 | 0.514 | 0.517 | <1
CC(CBr)OC(=O)CCC#N: CC(CBr)OC(O)=CCC#N | 1.098 | 1.113 | <1